Geometry, computed (isolated molecules, Å, at the energy minimum):

22
C9H11BrO
C 1.894 0.906 -0.870
H 1.337 -0.310 -2.578
H 0.650 -1.364 3.011
O -3.335 1.012 -0.253
H -3.040 -0.918 -0.692
H -1.748 -1.329 2.400
H 2.321 -0.323 1.522
C -1.428 -0.275 0.561
C 1.274 -0.312 1.251
H 2.641 -1.000 -1.593
C 2.213 -0.081 -1.979
H 2.808 1.149 -0.330
Br 3.530 0.651 -3.213
C 0.876 0.308 0.065
H -0.804 0.804 -1.180
H -3.487 -0.650 0.991
C -0.476 0.318 -0.268
C 0.334 -0.899 2.088
C -1.014 -0.879 1.744
H -3.179 1.630 0.465
H 1.514 1.828 -1.308
C -2.881 -0.266 0.166

Structure: OCc1cccc(CCBr)c1